# Conformers of C=CC/C=C\CC(C)C (computed, gas phase, atoms numbered as in the SMILES, hydrogens last, ±0.1 kcal/mol)

conformer	shape	ΔE (kcal/mol)
1	C1-C2-C3-C4 116°; C2-C3-C4-C5 116°; C4-C5-C6-C7 -114°; C5-C6-C7-C8 65°	0.00
2	C1-C2-C3-C4 8°; C2-C3-C4-C5 -112°; C4-C5-C6-C7 120°; C5-C6-C7-C8 174°	0.05
3	C1-C2-C3-C4 11°; C2-C3-C4-C5 -106°; C4-C5-C6-C7 -111°; C5-C6-C7-C8 -171°	0.11
4	C1-C2-C3-C4 -117°; C2-C3-C4-C5 -109°; C4-C5-C6-C7 -111°; C5-C6-C7-C8 -171°	0.19
5	C1-C2-C3-C4 9°; C2-C3-C4-C5 -108°; C4-C5-C6-C7 86°; C5-C6-C7-C8 60°	0.41